Conformers, calculated (isolated molecules, atoms numbered as in the SMILES, hydrogens last, ±0.004 eV)

C#CCN(C=O)CCF:

conformer: shape | energy above the lowest (eV)
1: C2-C3-N4-C5 113°; C3-N4-C5-O6 178°; C3-N4-C7-C8 -94°; N4-C7-C8-F9 64° | 0.000
2: C2-C3-N4-C5 132°; C3-N4-C5-O6 -2°; C3-N4-C7-C8 -69°; N4-C7-C8-F9 -63° | 0.044
3: C2-C3-N4-C5 110°; C3-N4-C5-O6 -179°; C3-N4-C7-C8 -99°; N4-C7-C8-F9 176° | 0.090
4: C2-C3-N4-C5 126°; C3-N4-C5-O6 2°; C3-N4-C7-C8 -70°; N4-C7-C8-F9 180° | 0.094
5: C2-C3-N4-C5 -79°; C3-N4-C5-O6 174°; C3-N4-C7-C8 -66°; N4-C7-C8-F9 73° | 0.097

C#CCN(C=O)CCN:

1: C2-C3-N4-C5 -90°; C3-N4-C5-O6 -1°; C3-N4-C7-C8 -69°; N4-C7-C8-N9 -58°; C7-C8-N9-H18 -167° | 0.000
2: C2-C3-N4-C5 -117°; C3-N4-C5-O6 -177°; C3-N4-C7-C8 92°; N4-C7-C8-N9 -65°; C7-C8-N9-H18 167° | 0.013
3: C2-C3-N4-C5 -140°; C3-N4-C5-O6 -166°; C3-N4-C7-C8 62°; N4-C7-C8-N9 46°; C7-C8-N9-H18 171° | 0.022
4: C2-C3-N4-C5 -140°; C3-N4-C5-O6 6°; C3-N4-C7-C8 56°; N4-C7-C8-N9 55°; C7-C8-N9-H18 67° | 0.045
5: C2-C3-N4-C5 127°; C3-N4-C5-O6 1°; C3-N4-C7-C8 -69°; N4-C7-C8-N9 178°; C7-C8-N9-H18 -61° | 0.070